Computed enthalpies of isomers (isolated molecules, 298.15 K, from a machine-learned potential, ±0.3 kcal/mol)

C8H6BrNO2S

isomer	relative enthalpy (kcal/mol)
O=C1NC(=O)[C@H](c2cccs2)[C@H]1Br	0.0
O=C1NC(=O)[C@H](c2cccs2)[C@@H]1Br	0.7

C20H31NS2

isomer	relative enthalpy (kcal/mol)
C[C@H]1CS[C@H]2CC[C@H](NC[C@H]3CCCc4cscc43)CC[C@@H]2C1	0.0
C[C@H]1CS[C@H]2CC[C@H](NC[C@@H]3CCCc4cscc43)CC[C@H]2C1	2.4
C[C@H]1CS[C@H]2CC[C@H](NC[C@H]3CCCc4cscc43)CC[C@H]2C1	4.0
C[C@H]1CS[C@H]2CC[C@@H](NC[C@H]3CCCc4cscc43)CC[C@H]2C1	4.3